## Calculated reaction enthalpies from bond strengths (gas phase, 298.15 K, bond dissociation enthalpies in kJ/mol, machine-learned potential, ±1.8 kJ/mol)

N=C(O)CCF + [H][H] -> CCC(=N)O + F
Broken: C-F in N=C(O)CCF 469.2, H-H in [H][H] 435.4
Formed: C-H in CCC(=N)O 423.2, F-H in F 570.3
ΔH = 904.6 - 993.5 = -88.9 kJ/mol

N=C(O)CF + C -> CO + N=CCF
Broken: O-C in N=C(O)CF 457.5, C-H in C 438.0
Formed: O-C in CO 384.1, C-H in N=CCF 406.3
ΔH = 895.5 - 790.4 = 105.1 kJ/mol